# Conformers (calculated, gas phase, atoms numbered as in the SMILES, hydrogens last, from a machine-learned potential, ±0.4 kJ/mol)

## C/N=C(\C)CC(C)(C)C

conformer: shape | energy above the lowest (kJ/mol)
- 1: N2-C3-C5-C6 -95°; C3-C5-C6-C7 -59° | 0.0
- 2: N2-C3-C5-C6 1°; C3-C5-C6-C7 180° | 2.8
- 3: N2-C3-C5-C6 84°; C3-C5-C6-C7 54° | 3.3

## C/N=C(/C)CC(C)=O

- 1: N2-C3-C5-C6 -98°; C3-C5-C6-C7 81° | 0.0
- 2: N2-C3-C5-C6 -68°; C3-C5-C6-C7 -51° | 0.9
- 3: N2-C3-C5-C6 -106°; C3-C5-C6-C7 73° | 1.0
- 4: N2-C3-C5-C6 -88°; C3-C5-C6-C7 167° | 2.0

## C/N=C(\C)CC(C)=O

- 1: N2-C3-C5-C6 -100°; C3-C5-C6-C7 88° | 0.0
- 2: N2-C3-C5-C6 -104°; C3-C5-C6-C7 87° | 0.1
- 3: N2-C3-C5-C6 -115°; C3-C5-C6-C7 172° | 1.9
- 4: N2-C3-C5-C6 1°; C3-C5-C6-C7 -77° | 5.1

## C/N=C(\C)CC(F)(F)F

- 1: N2-C3-C5-C6 -110°; C3-C5-C6-F7 -62° | 0.0
- 2: N2-C3-C5-C6 1°; C3-C5-C6-F7 61° | 8.3

## C/N=C(/C)CCO

- 1: N2-C3-C5-C6 -100°; C3-C5-C6-O7 60°; C5-C6-O7-H18 -60° | 0.0
- 2: N2-C3-C5-C6 -92°; C3-C5-C6-O7 -179°; C5-C6-O7-H18 180° | 3.9
- 3: N2-C3-C5-C6 -103°; C3-C5-C6-O7 66°; C5-C6-O7-H18 -175° | 4.2
- 4: N2-C3-C5-C6 -92°; C3-C5-C6-O7 178°; C5-C6-O7-H18 63° | 4.7

## C/N=C(\C)CCO

- 1: N2-C3-C5-C6 8°; C3-C5-C6-O7 -63°; C5-C6-O7-H18 62°; hydrogen bond O7-H···N2 2.07 Å | 0.0
- 2: N2-C3-C5-C6 0°; C3-C5-C6-O7 -180°; C5-C6-O7-H18 -180° | 15.1
- 3: N2-C3-C5-C6 -94°; C3-C5-C6-O7 -62°; C5-C6-O7-H18 177° | 17.5
- 4: N2-C3-C5-C6 -107°; C3-C5-C6-O7 -175°; C5-C6-O7-H18 -62° | 19.0